## Calculated bonds broken and formed (gas phase, 298.15 K, bond dissociation enthalpies in kcal/mol, machine-learned potential, ±0.6 kcal/mol)

C=Cc1ncn([Si](C)(C)C)n1 + chlorine (ClCl) -> vinyl chloride (C=CCl) + C[Si](C)(C)n1cnc(Cl)n1; broken C-C in C=Cc1ncn([Si](C)(C)C)n1 124.0, Cl-Cl in chlorine (ClCl) 57.8; formed C-Cl in vinyl chloride (C=CCl) 94.6, C-Cl in C[Si](C)(C)n1cnc(Cl)n1 98.8; ΔH 181.8 - 193.4 = -11.6 kcal/mol